Calculated positions (Å) and forces (eV/Å, ±0.009), distorted molecules. Atoms in the order of the SMILES, hydrogens last

# COCCC[C@H](Cl)c1cccs1

Energy above the relaxed shape: 0.46 eV

{"atoms": ["C", "O", "C", "C", "C", "C", "Cl", "C", "C", "C", "C", "S", "H", "H", "H", "H", "H", "H", "H", "H", "H", "H", "H", "H", "H"],
 "positions": [[4.05, 0.96, -1.15], [2.84, 0.96, -0.46], [1.77, 0.53, -1.25], [0.54, 0.58, -0.39], [0.58, -0.4, 0.73], [-0.64, -0.25, 1.7], [-0.37, -1.38, 3.11], [-1.91, -0.61, 0.99], [-3.02, 0.17, 0.92], [-4.06, -0.41, 0.16], [-3.71, -1.64, -0.28], [-2.16, -2.08, 0.15], [4.32, -0.04, -1.46], [4.87, 1.33, -0.49], [4.07, 1.58, -2.0], [1.95, -0.48, -1.62], [1.71, 1.23, -2.08], [0.36, 1.65, -0.07], [-0.34, 0.33, -1.01], [1.49, -0.14, 1.41], [0.68, -1.42, 0.41], [-0.7, 0.69, 2.13], [-3.15, 1.11, 1.41], [-4.98, 0.04, 0.0], [-4.29, -2.33, -0.9]],
 "forces": [[1.59, -0.44, 1.16], [0.2, 0.14, 0.82], [-0.01, 0.64, -0.02], [-1.05, 0.68, -0.94], [1.2, 1.42, 3.23], [0.56, -3.09, -1.81], [-0.05, 0.21, -0.21], [0.21, 0.48, 0.74], [-0.37, -0.18, -0.31], [1.18, -0.38, 0.56], [-1.13, -1.01, -1.3], [1.06, -0.24, 0.32], [0.03, -0.28, -0.08], [-0.83, -0.36, -0.21], [-0.38, 0.86, -1.19], [0.04, -0.2, -0.11], [-0.34, -0.19, -0.36], [0.28, -0.96, 0.04], [0.22, 0.15, -0.04], [-1.22, -0.65, -1.2], [-0.05, -0.29, -0.17], [-0.11, 1.94, 0.67], [0.28, 0.59, 0.33], [-1.53, 0.72, -0.31], [0.21, 0.43, 0.39]]}

# CS/C=C\N(C)CC=O

Energy above the relaxed shape: 0.99 eV

{"atoms": ["C", "S", "C", "C", "N", "C", "C", "C", "O", "H", "H", "H", "H", "H", "H", "H", "H", "H", "H", "H"],
 "positions": [[-2.39, -0.69, 1.7], [-1.83, 0.85, 0.95], [-0.17, 0.84, 1.5], [0.97, 0.71, 0.78], [1.2, 0.64, -0.57], [2.42, -0.02, -0.99], [0.1, 0.57, -1.5], [-0.73, -0.7, -1.39], [-0.35, -1.7, -0.85], [-3.46, -0.78, 1.5], [-2.23, -0.67, 2.77], [-1.71, -1.79, 1.12], [-0.03, 0.96, 2.57], [1.89, 0.71, 1.35], [2.7, 0.32, -1.98], [2.31, -1.11, -1.01], [3.22, 0.23, -0.3], [0.51, 0.6, -2.52], [-0.56, 1.42, -1.38], [-1.71, -0.65, -1.9]],
 "forces": [[1.93, -2.72, -1.72], [0.04, -0.34, 0.04], [-0.02, 0.06, 0.02], [-0.01, 0.01, -0.05], [0.03, -0.01, 0.04], [-0.02, -0.04, -0.02], [-0.03, 0.02, -0.01], [-0.03, 0.07, -0.02], [0.03, -0.06, 0.01], [0.08, -0.18, -0.12], [0.18, -0.21, -0.08], [-2.2, 3.39, 1.89], [-0.01, -0.01, 0.01], [0.0, 0.0, 0.0], [0.0, 0.0, 0.01], [0.0, 0.02, 0.0], [0.01, 0.0, 0.01], [0.0, 0.0, 0.0], [0.02, -0.01, 0.0], [0.0, 0.0, 0.0]]}